**Geometry and vibrations of COc1ccc2ccc(C(=O)O)nc2c1, C11H9NO3, calculated (gas phase, Å, at the energy minimum)**

24
C11H9NO3
C -2.192 0.573 0.559
O 3.874 1.344 -0.767
H 0.725 -1.837 -0.341
H -2.996 1.252 0.809
H -0.310 -3.711 -1.187
O 3.413 3.506 -0.469
C -0.899 1.100 0.307
H -3.399 -1.188 0.677
C 0.673 2.908 0.113
C -1.366 -1.663 0.162
C -0.604 2.477 0.368
C 3.055 2.360 -0.490
C -0.102 -1.191 -0.090
C -0.714 -3.901 -0.192
C -2.421 -0.769 0.488
C 1.639 1.938 -0.203
H -1.389 3.178 0.617
C 0.146 0.202 -0.020
H 0.963 3.946 0.145
N 1.407 0.642 -0.271
O -1.729 -2.964 0.129
H -1.190 -4.875 -0.170
H 0.092 -3.868 0.542
H 3.325 0.541 -0.715

Harmonic vibrations (cm^-1): 65, 85, 104, 132, 152, 223, 242, 257, 318, 332, 360, 424, 436, 486, 512, 554, 575, 599, 640, 666, 713, 747, 765, 789, 796, 799, 838, 868, 878, 971, 981, 986, 1002, 1069, 1123, 1149, 1153, 1183, 1206, 1226, 1256, 1266, 1302, 1325, 1377, 1416, 1435, 1464, 1482, 1504, 1506, 1517, 1554, 1620, 1639, 1672, 1834, 3029, 3100, 3168, 3185, 3186, 3212, 3230, 3230, 3603
Zero-point energy: 481.6 kJ/mol
Entropy at 298.15 K (vibrations below 60 cm^-1 counted as 60): 453.4 J/(mol K)
Rotational constants (GHz): 1.317, 0.347, 0.275